# Reaction enthalpies from bond strengths (calculated, gas phase, 298.15 K, bond dissociation enthalpies in kcal/mol, ±0.5 kcal/mol)

CC(C)(C)c1ccc(N)nn1 + ammonia (N) → hydrazine (NN) + CC(C)(C)c1cccnn1; broken N-C in CC(C)(C)c1ccc(N)nn1 105.6, N-H in ammonia (N) 107.2; formed N-N in hydrazine (NN) 65.4, C-H in CC(C)(C)c1cccnn1 109.1; ΔH 212.8 - 174.5 = 38.3 kcal/mol